Conformers, calculated (isolated molecules, atoms numbered as in the SMILES, hydrogens last, ±0.4 kJ/mol)

**c1cc2oncc2c(CCc2occ3c2CS3)n1**

| conformer | shape | ΔE (kJ/mol) |
| --- | --- | --- |
| 1 | C7-C8-C9-C10 -89°; C8-C9-C10-C11 62°; C9-C10-C11-O12 77° | 0.0 |
| 2 | C7-C8-C9-C10 89°; C8-C9-C10-C11 -62°; C9-C10-C11-O12 -79° | 0.1 |
| 3 | C7-C8-C9-C10 92°; C8-C9-C10-C11 -59°; C9-C10-C11-O12 -77° | 0.3 |
| 4 | C7-C8-C9-C10 87°; C8-C9-C10-C11 -67°; C9-C10-C11-O12 87° | 6.9 |

**CO/N=C/c1cn(CC2CCC2)nn1**

| conformer | shape | ΔE (kJ/mol) |
| --- | --- | --- |
| 1 | C1-O2-N3-C4 -180°; N3-C4-C5-C6 1°; C6-N7-C8-C9 -89°; N7-C8-C9-C10 53° | 0.0 |
| 2 | C1-O2-N3-C4 179°; N3-C4-C5-C6 0°; C6-N7-C8-C9 -84°; N7-C8-C9-C10 69° | 0.4 |
| 3 | C1-O2-N3-C4 178°; N3-C4-C5-C6 -2°; C6-N7-C8-C9 79°; N7-C8-C9-C10 -175° | 0.5 |
| 4 | C1-O2-N3-C4 180°; N3-C4-C5-C6 0°; C6-N7-C8-C9 92°; N7-C8-C9-C10 -67° | 0.5 |
| 5 | C1-O2-N3-C4 178°; N3-C4-C5-C6 -1°; C6-N7-C8-C9 -80°; N7-C8-C9-C10 -64° | 0.6 |

**CO/N=C\c1cn(CC2CCC2)nn1**

| conformer | shape | ΔE (kJ/mol) |
| --- | --- | --- |
| 1 | C1-O2-N3-C4 178°; N3-C4-C5-C6 -1°; C6-N7-C8-C9 88°; N7-C8-C9-C10 55° | 0.0 |
| 2 | C1-O2-N3-C4 -179°; N3-C4-C5-C6 -1°; C6-N7-C8-C9 85°; N7-C8-C9-C10 -174° | 0.4 |
| 3 | C1-O2-N3-C4 -179°; N3-C4-C5-C6 1°; C6-N7-C8-C9 -95°; N7-C8-C9-C10 173° | 0.6 |
| 4 | C1-O2-N3-C4 180°; N3-C4-C5-C6 1°; C6-N7-C8-C9 -77°; N7-C8-C9-C10 -170° | 0.6 |
| 5 | C1-O2-N3-C4 -179°; N3-C4-C5-C6 0°; C6-N7-C8-C9 -81°; N7-C8-C9-C10 -170° | 0.7 |

**C=C(/C=C\c1ccc(OC)cc1)N(C)C**

| conformer | shape | ΔE (kJ/mol) |
| --- | --- | --- |
| 1 | C1-C2-C3-C4 -143°; C3-C4-C5-C6 36°; C7-C8-O9-C10 180°; C1-C2-N13-C14 2° | 0.0 |
| 2 | C1-C2-C3-C4 50°; C3-C4-C5-C6 34°; C7-C8-O9-C10 179°; C1-C2-N13-C14 -2° | 2.2 |
| 3 | C1-C2-C3-C4 -51°; C3-C4-C5-C6 146°; C7-C8-O9-C10 -2°; C1-C2-N13-C14 136° | 2.3 |
| 4 | C1-C2-C3-C4 52°; C3-C4-C5-C6 -149°; C7-C8-O9-C10 180°; C1-C2-N13-C14 -2° | 2.7 |
| 5 | C1-C2-C3-C4 79°; C3-C4-C5-C6 28°; C7-C8-O9-C10 -1°; C1-C2-N13-C14 145° | 4.4 |

**N#C[C@@H]1C[C@@](Cl)(S(=O)(=O)N[C@@H]2CC[C@@H](C(F)(F)F)C2)CS1**

| conformer | shape | ΔE (kJ/mol) |
| --- | --- | --- |
| 1 | C4-C5-S7-O8 47°; C5-S7-N10-C11 -100°; S7-N10-C11-C12 -97°; C13-C14-C15-F16 -177° | 0.0 |
| 2 | C4-C5-S7-O8 41°; C5-S7-N10-C11 74°; S7-N10-C11-C12 -121°; C13-C14-C15-F16 -178° | 2.0 |
| 3 | C4-C5-S7-O8 48°; C5-S7-N10-C11 102°; S7-N10-C11-C12 -161°; C13-C14-C15-F16 -58° | 3.2 |
| 4 | C4-C5-S7-O8 -52°; C5-S7-N10-C11 -58°; S7-N10-C11-C12 -60°; C13-C14-C15-F16 -64° | 4.3 |
| 5 | C4-C5-S7-O8 177°; C5-S7-N10-C11 -102°; S7-N10-C11-C12 -86°; C13-C14-C15-F16 63° | 4.4 |

**N#C[C@@H]1C[C@@](Cl)(S(=O)(=O)N[C@@H]2CC[C@H](C(F)(F)F)C2)CS1**

| conformer | shape | ΔE (kJ/mol) |
| --- | --- | --- |
| 1 | C4-C5-S7-O8 48°; C5-S7-N10-C11 -103°; S7-N10-C11-C12 -83°; C13-C14-C15-F16 179° | 0.0 |
| 2 | C4-C5-S7-O8 47°; C5-S7-N10-C11 -102°; S7-N10-C11-C12 -86°; C13-C14-C15-F16 -175° | 1.6 |
| 3 | C4-C5-S7-O8 48°; C5-S7-N10-C11 -100°; S7-N10-C11-C12 -96°; C13-C14-C15-F16 64° | 1.6 |
| 4 | C4-C5-S7-O8 67°; C5-S7-N10-C11 103°; S7-N10-C11-C12 -154°; C13-C14-C15-F16 64° | 2.4 |
| 5 | C4-C5-S7-O8 -64°; C5-S7-N10-C11 104°; S7-N10-C11-C12 -161°; C13-C14-C15-F16 -56° | 2.6 |